## Effects of one substituent (computed, isolated molecules, 298.15 K, ±0.03 eV)

### Bond dissociation enthalpy

| substituent | molecule | product | bond dissociation enthalpy (eV) |
| --- | --- | --- | --- |
| benzyl | CC(=O)Nc1cccc(Cc2ccccc2)c1 | CC(=O)Nc1c[c]cc(Cc2ccccc2)c1 + [H] | 4.873 |
| H | acetamidobenzene (CC(=O)Nc1ccccc1) | CC(=O)Nc1c[c]ccc1 + [H] | 4.881 |
| amino | CC(=O)Nc1cccc(N)c1 | CC(=O)Nc1c[c]cc(N)c1 + [H] | 4.884 |
| 2-hydroxyethyl | CC(=O)Nc1cccc(CCO)c1 | CC(=O)Nc1c[c]cc(CCO)c1 + [H] | 4.884 |
| 2-oxopropyl | CC(=O)Cc1cccc(NC(C)=O)c1 | CC(=O)Cc1c[c]cc(NC(C)=O)c1 + [H] | 4.884 |
| bromo | CC(=O)Nc1cccc(Br)c1 | CC(=O)Nc1c[c]cc(Br)c1 + [H] | 4.886 |
| mercapto | CC(=O)Nc1cccc(S)c1 | CC(=O)Nc1c[c]cc(S)c1 + [H] | 4.895 |
| 4-cyanophenyl | CC(=O)Nc1cccc(-c2ccc(C#N)cc2)c1 | CC(=O)Nc1c[c]cc(-c2ccc(C#N)cc2)c1 + [H] | 4.901 |

| substituent | molecule | product | bond dissociation enthalpy (eV) |
| --- | --- | --- | --- |
| trifluoromethyl | O=S(=O)(NCC(F)(F)F)c1cccc(O)c1 | O=S(=O)(NCC(F)(F)F)c1[c]ccc(O)c1 + [H] | 4.994 |
| methyl | CCNS(=O)(=O)c1cccc(O)c1 | CCNS(=O)(=O)c1[c]ccc(O)c1 + [H] | 4.994 |
| H | CNS(=O)(=O)c1cccc(O)c1 | CNS(=O)(=O)c1[c]ccc(O)c1 + [H] | 4.995 |
| methoxy | COCNS(=O)(=O)c1cccc(O)c1 | COCNS(=O)(=O)c1[c]ccc(O)c1 + [H] | 4.996 |
| methylthio | CSCNS(=O)(=O)c1cccc(O)c1 | CSCNS(=O)(=O)c1[c]ccc(O)c1 + [H] | 4.996 |
| acetamido | CC(=O)NCNS(=O)(=O)c1cccc(O)c1 | CC(=O)NCNS(=O)(=O)c1[c]ccc(O)c1 + [H] | 5.007 |
| fluoro | O=S(=O)(NCF)c1cccc(O)c1 | O=S(=O)(NCF)c1[c]ccc(O)c1 + [H] | 5.007 |
| methoxycarbonyl | COC(=O)CNS(=O)(=O)c1cccc(O)c1 | COC(=O)CNS(=O)(=O)c1[c]ccc(O)c1 + [H] | 5.022 |

### Proton affinity

| substituent | molecule | product | proton affinity (eV) |
| --- | --- | --- | --- |
| nitro | O=C(OC[N+](=O)[O-])C(O)[N+](=O)[O-] | O=[N+]([O-])COC(=[OH+])C(O)[N+](=O)[O-] | 7.712 |
| bromo | O=C(OC[N+](=O)[O-])C(O)Br | O=[N+]([O-])COC(=[OH+])C(O)Br | 7.864 |
| methoxy | COC(O)C(=O)OC[N+](=O)[O-] | COC(O)C(=[OH+])OC[N+](=O)[O-] | 8.126 |
| methylthio | CSC(O)C(=O)OC[N+](=O)[O-] | CSC(O)C(=[OH+])OC[N+](=O)[O-] | 8.193 |
| vinyl | C=CC(O)C(=O)OC[N+](=O)[O-] | C=CC(O)C(=[OH+])OC[N+](=O)[O-] | 8.266 |
| ethyl | CCC(O)C(=O)OC[N+](=O)[O-] | CCC(O)C(=[OH+])OC[N+](=O)[O-] | 8.298 |
| phenyl | O=C(OC[N+](=O)[O-])C(O)c1ccccc1 | O=[N+]([O-])COC(=[OH+])C(O)c1ccccc1 | 8.403 |
| benzyl | O=C(OC[N+](=O)[O-])C(O)Cc1ccccc1 | O=[N+]([O-])COC(=[OH+])C(O)Cc1ccccc1 | 8.439 |